Reaction thermochemistry (calculated, isolated molecules, 298.15 K, from a machine-learned potential, ±0.8 kcal/mol):

| reaction | ΔH (kcal/mol) |
| --- | --- |
| O=C(Oc1ccccc1Nc1cncs1)c1ccccc1 + O = O=C(O)c1ccccc1 + Oc1ccccc1Nc1cncs1 | -0.7 |
| O=C(Oc1ccccc1Nc1cncs1)c1ccccc1 + C = Cc1ccccc1 + O=COc1ccccc1Nc1cncs1 | 11.0 |
| O=C(Oc1ccccc1Nc1cncs1)c1ccccc1 + O[N+](=O)[O-] = O=C(Oc1cc([N+](=O)[O-])ccc1Nc1cncs1)c1ccccc1 + O | -30.6 |
| O=C(Oc1ccccc1Nc1cncs1)c1ccccc1 + ClCl = O=C(Oc1ccc(Cl)cc1Nc1cncs1)c1ccccc1 + Cl | -28.9 |
| O=C(Oc1ccccc1Nc1cncs1)c1ccccc1 + ClCl = O=C(Oc1ccccc1Nc1cncs1)c1ccccc1Cl + Cl | -24.3 |
| O=C(Oc1ccccc1Nc1cncs1)c1ccccc1 + O[N+](=O)[O-] = O=C(Oc1ccccc1Nc1scnc1[N+](=O)[O-])c1ccccc1 + O | -32.4 |
| CC#CC=COc1ccccc1 + ClCl = ClCC#CC=COc1ccccc1 + Cl | -24.1 |
| CC#CC=COc1ccccc1 + BrBr = CC#CC(Br)C(Br)Oc1ccccc1 | -22.6 |
| CC#CC=COc1ccccc1 + O[N+](=O)[O-] = CC#CC=COc1cccc([N+](=O)[O-])c1 + O | -30.0 |
| CC#CC=COc1ccccc1 + O = CC#CCC(O)Oc1ccccc1 | -14.7 |
| CC#CC=COc1ccccc1 + O = CC#CC(O)COc1ccccc1 | -4.9 |
| CC#CC=COc1ccccc1 + ClCl = CC#CC=COc1ccc(Cl)cc1 + Cl | -28.8 |
| CC#CC=COc1ccccc1 + [H][H] = CC#CCCOc1ccccc1 | -25.7 |
| CC#CC=COc1ccccc1 + C = C=COc1ccccc1 + CC#CC | 5.9 |